# Electron affinities of radicals (calculated, gas phase, 298.15 K, machine-learned potential, ±2 kJ/mol)

radical: anion | electron affinity (kJ/mol)
- CS(=O)[CH]NC(=O)CC(C)(C)C: CS(=O)[CH-]NC(=O)CC(C)(C)C | 156.2
- C#CCC(C)(C)NC([CH2])=O: C#CCC(C)(C)NC([CH2-])=O | 164.9
- CC[C]1CC(=O)NC1=O: CC[C-]1CC(=O)NC1=O | 189.4
- CS(=O)CNC(=O)[CH]C(C)(C)C: CS(=O)CNC(=O)[CH-]C(C)(C)C | 201.3
- CCC1[CH]C(=O)NC1=O: CCC1[CH-]C(=O)NC1=O | 208.5
- [CH2]S(=O)CNC(=O)CC(C)(C)C: [CH2-]S(=O)CNC(=O)CC(C)(C)C | 209.0
- N#C[CH]c1ccc(Cl)cc1: N#C[CH-]c1ccc(Cl)cc1 | 210.2
- COC(=O)CC(=O)C=CC[O]: COC(=O)CC(=O)C=CC[O-] | 249.5
- C#CCC(C)(C)[N]C(C)=O: C#CCC(C)(C)[N-]C(C)=O | 277.1
- COC(=O)[CH]C(=O)C=CCO: COC(=O)[CH-]C(=O)C=CCO | 288.7
- CS(=O)C[N]C(=O)CC(C)(C)C: CS(=O)C[N-]C(=O)CC(C)(C)C | 323.8
- [C]#CCC(C)(C)NC(C)=O: [C-]#CCC(C)(C)NC(C)=O | 330.5
- N#Cc1oc(C([NH])=O)cc1[N+](=O)[O-]: N#Cc1oc(C([NH-])=O)cc1[N+](=O)[O-] | 386.2
- CCC1CC(=O)[N]C1=O: CCC1CC(=O)[N-]C1=O | 391.0